Geometry of CC(=O)CC#CCC(=O)O, C7H8O3, calculated (isolated molecules, Å, at the energy minimum):

Rotational constants (GHz): 3.114, 0.572, 0.500

18
CC(=O)CC#CCC(=O)O C7H8O3
C -0.827 1.509 1.590
C -0.796 0.284 2.458
O -1.559 0.107 3.378
C 0.287 -0.757 2.165
C 0.551 -0.930 0.742
C 0.707 -1.019 -0.449
C 0.857 -1.074 -1.895
C 0.116 0.046 -2.593
O -0.554 0.893 -2.071
O 0.309 -0.029 -3.924
H 0.165 1.959 1.544
H -1.547 2.217 1.988
H -1.087 1.233 0.568
H 1.195 -0.418 2.671
H -0.017 -1.691 2.633
H 1.905 -1.013 -2.191
H 0.482 -2.017 -2.297
H -0.188 0.700 -4.315